Calculated electron affinities of radicals (isolated molecules, 298.15 K, from a machine-learned potential, ±2 kJ/mol):

{"radical": "[C]#CCC(CCC#N)[N+](=O)[O-]", "anion": "[C-]#CCC(CCC#N)[N+](=O)[O-]", "electron_affinity_kj_per_mol": 363.8}
{"radical": "C#CCC(C[CH]C#N)[N+](=O)[O-]", "anion": "C#CCC(C[CH-]C#N)[N+](=O)[O-]", "electron_affinity_kj_per_mol": 214.9}
{"radical": "[C]#CCC(CCC(C)(C)C)C1CC1", "anion": "[C-]#CCC(CCC(C)(C)C)C1CC1", "electron_affinity_kj_per_mol": 291.2}
{"radical": "[C]#CCC(CCC1CC1)c1ccccc1", "anion": "[C-]#CCC(CCC1CC1)c1ccccc1", "electron_affinity_kj_per_mol": 298.8}